Computed enthalpies of homolysis (isolated molecules, 298.15 K, machine-learned potential, ±0.03 eV)

O=C(CC1CC1)c1cccc(C(F)(F)F)c1:

{"bond": "C-C", "radicals_formed": "O=[C]c1cccc(C(F)(F)F)c1 + [CH2]C1CC1", "enthalpy_of_homolysis_ev": 3.552}
{"bond": "C-H", "radicals_formed": "O=C([CH]C1CC1)c1cccc(C(F)(F)F)c1 + [H]", "enthalpy_of_homolysis_ev": 3.795}
{"bond": "C-C", "radicals_formed": "[CH2]C(=O)c1cccc(C(F)(F)F)c1 + [CH]1CC1", "enthalpy_of_homolysis_ev": 4.025}
{"bond": "C-C", "radicals_formed": "O=[C]CC1CC1 + FC(F)(F)c1c[c]ccc1", "enthalpy_of_homolysis_ev": 4.242}
{"bond": "C-H", "radicals_formed": "O=C(C[C]1CC1)c1cccc(C(F)(F)F)c1 + [H]", "enthalpy_of_homolysis_ev": 4.613}
{"bond": "C-H", "radicals_formed": "O=C(CC1[CH]C1)c1cccc(C(F)(F)F)c1 + [H]", "enthalpy_of_homolysis_ev": 4.719}
{"bond": "C-C", "radicals_formed": "O=C(CC1CC1)c1c[c]ccc1 + F[C](F)F", "enthalpy_of_homolysis_ev": 4.772}
{"bond": "C-H", "radicals_formed": "O=C(CC1CC1)c1[c]ccc(C(F)(F)F)c1 + [H]", "enthalpy_of_homolysis_ev": 4.874}
{"bond": "C-H", "radicals_formed": "O=C(CC1CC1)c1[c]c(C(F)(F)F)ccc1 + [H]", "enthalpy_of_homolysis_ev": 4.905}
{"bond": "C-H", "radicals_formed": "O=C(CC1CC1)c1c[c]cc(C(F)(F)F)c1 + [H]", "enthalpy_of_homolysis_ev": 4.913}
{"bond": "C-H", "radicals_formed": "O=C(CC1CC1)c1cc[c]c(C(F)(F)F)c1 + [H]", "enthalpy_of_homolysis_ev": 4.958}
{"bond": "C-F", "radicals_formed": "O=C(CC1CC1)c1cccc([C](F)F)c1 + [F]", "enthalpy_of_homolysis_ev": 5.170}

O=C(CC1CC1)c1cccc(F)c1:

{"bond": "C-C", "radicals_formed": "O=[C]c1cccc(F)c1 + [CH2]C1CC1", "enthalpy_of_homolysis_ev": 3.534}
{"bond": "C-H", "radicals_formed": "O=C([CH]C1CC1)c1cccc(F)c1 + [H]", "enthalpy_of_homolysis_ev": 3.803}
{"bond": "C-C", "radicals_formed": "[CH2]C(=O)c1cccc(F)c1 + [CH]1CC1", "enthalpy_of_homolysis_ev": 4.023}
{"bond": "C-C", "radicals_formed": "O=[C]CC1CC1 + Fc1c[c]ccc1", "enthalpy_of_homolysis_ev": 4.230}
{"bond": "C-H", "radicals_formed": "O=C(C[C]1CC1)c1cccc(F)c1 + [H]", "enthalpy_of_homolysis_ev": 4.613}
{"bond": "C-H", "radicals_formed": "O=C(CC1[CH]C1)c1cccc(F)c1 + [H]", "enthalpy_of_homolysis_ev": 4.714}
{"bond": "C-H", "radicals_formed": "O=C(CC1CC1)c1[c]ccc(F)c1 + [H]", "enthalpy_of_homolysis_ev": 4.886}
{"bond": "C-H", "radicals_formed": "O=C(CC1CC1)c1c[c]cc(F)c1 + [H]", "enthalpy_of_homolysis_ev": 4.903}
{"bond": "C-H", "radicals_formed": "O=C(CC1CC1)c1[c]c(F)ccc1 + [H]", "enthalpy_of_homolysis_ev": 4.956}
{"bond": "C-H", "radicals_formed": "O=C(CC1CC1)c1cc[c]c(F)c1 + [H]", "enthalpy_of_homolysis_ev": 5.002}
{"bond": "C-F", "radicals_formed": "O=C(CC1CC1)c1c[c]ccc1 + [F]", "enthalpy_of_homolysis_ev": 5.473}

O=C(CC1CC1)c1cccc(S)c1:

{"bond": "S-H", "radicals_formed": "O=C(CC1CC1)c1cccc([S])c1 + [H]", "enthalpy_of_homolysis_ev": 3.501}
{"bond": "C-C", "radicals_formed": "O=[C]c1cccc(S)c1 + [CH2]C1CC1", "enthalpy_of_homolysis_ev": 3.526}
{"bond": "C-H", "radicals_formed": "O=C([CH]C1CC1)c1cccc(S)c1 + [H]", "enthalpy_of_homolysis_ev": 3.803}
{"bond": "C-S", "radicals_formed": "O=C(CC1CC1)c1c[c]ccc1 + [SH]", "enthalpy_of_homolysis_ev": 3.804}
{"bond": "C-C", "radicals_formed": "[CH2]C(=O)c1cccc(S)c1 + [CH]1CC1", "enthalpy_of_homolysis_ev": 4.021}
{"bond": "C-C", "radicals_formed": "O=[C]CC1CC1 + Sc1c[c]ccc1", "enthalpy_of_homolysis_ev": 4.235}
{"bond": "C-H", "radicals_formed": "O=C(C[C]1CC1)c1cccc(S)c1 + [H]", "enthalpy_of_homolysis_ev": 4.609}
{"bond": "C-H", "radicals_formed": "O=C(CC1[CH]C1)c1cccc(S)c1 + [H]", "enthalpy_of_homolysis_ev": 4.714}
{"bond": "C-H", "radicals_formed": "O=C(CC1CC1)c1[c]ccc(S)c1 + [H]", "enthalpy_of_homolysis_ev": 4.873}
{"bond": "C-H", "radicals_formed": "O=C(CC1CC1)c1[c]c(S)ccc1 + [H]", "enthalpy_of_homolysis_ev": 4.880}
{"bond": "C-H", "radicals_formed": "O=C(CC1CC1)c1c[c]cc(S)c1 + [H]", "enthalpy_of_homolysis_ev": 4.895}
{"bond": "C-H", "radicals_formed": "O=C(CC1CC1)c1cc[c]c(S)c1 + [H]", "enthalpy_of_homolysis_ev": 4.921}

O=C(CC1CC1)c1cccc([N+](=O)[O-])c1:

{"bond": "C-N", "radicals_formed": "O=C(CC1CC1)c1c[c]ccc1 + O=[N+][O-]", "enthalpy_of_homolysis_ev": 3.165}
{"bond": "C-C", "radicals_formed": "O=[C]c1cccc([N+](=O)[O-])c1 + [CH2]C1CC1", "enthalpy_of_homolysis_ev": 3.578}
{"bond": "C-H", "radicals_formed": "O=C([CH]C1CC1)c1cccc([N+](=O)[O-])c1 + [H]", "enthalpy_of_homolysis_ev": 3.784}
{"bond": "C-C", "radicals_formed": "[CH2]C(=O)c1cccc([N+](=O)[O-])c1 + [CH]1CC1", "enthalpy_of_homolysis_ev": 4.023}
{"bond": "C-C", "radicals_formed": "O=[C]CC1CC1 + O=[N+]([O-])c1c[c]ccc1", "enthalpy_of_homolysis_ev": 4.246}
{"bond": "C-H", "radicals_formed": "O=C(C[C]1CC1)c1cccc([N+](=O)[O-])c1 + [H]", "enthalpy_of_homolysis_ev": 4.621}
{"bond": "C-H", "radicals_formed": "O=C(CC1[CH]C1)c1cccc([N+](=O)[O-])c1 + [H]", "enthalpy_of_homolysis_ev": 4.722}
{"bond": "C-H", "radicals_formed": "O=C(CC1CC1)c1[c]ccc([N+](=O)[O-])c1 + [H]", "enthalpy_of_homolysis_ev": 4.901}
{"bond": "C-H", "radicals_formed": "O=C(CC1CC1)c1c[c]cc([N+](=O)[O-])c1 + [H]", "enthalpy_of_homolysis_ev": 4.921}
{"bond": "C-H", "radicals_formed": "O=C(CC1CC1)c1[c]c([N+](=O)[O-])ccc1 + [H]", "enthalpy_of_homolysis_ev": 4.968}
{"bond": "C-H", "radicals_formed": "O=C(CC1CC1)c1cc[c]c([N+](=O)[O-])c1 + [H]", "enthalpy_of_homolysis_ev": 5.018}